**Bonds broken and formed (calculated, isolated molecules, 298.15 K, bond dissociation enthalpies in kJ/mol, machine-learned potential, ±2 kJ/mol)**

C#CC1CCC(=O)C(OC)C1 + ammonia (N) -> aminoacetylene (C#CN) + COC1CCCCC1=O: ΔH 46.9 kJ/mol
  broken: C-C in C#CC1CCC(=O)C(OC)C1 520.5, N-H in ammonia (N) 448.6
  formed: C-N in aminoacetylene (C#CN) 505.5, C-H in COC1CCCCC1=O 416.7

CC(=O)OCCC(C)C(C)=O + hydrogen sulfide (S) -> CC(=O)OS + CCC(C)C(C)=O: ΔH 79.7 kJ/mol
  broken: O-C in CC(=O)OCCC(C)C(C)=O 379.5, S-H in hydrogen sulfide (S) 380.5
  formed: O-S in CC(=O)OS 255.4, C-H in CCC(C)C(C)=O 424.9